# Computed geometry and vibrations of CC(=O)NCC(=O)OCc1ccccc1, C11H13NO3 (isolated molecules, Å, at the energy minimum)

Vibrational wavenumbers, cm⁻¹: 18, 22, 37, 51, 60, 79, 109, 161, 177, 217, 268, 291, 358, 402, 410, 463, 473, 519, 576, 624, 625, 628, 640, 706, 710, 768, 839, 861, 885, 940, 985, 991, 998, 1009, 1010, 1020, 1025, 1028, 1050, 1062, 1110, 1175, 1180, 1200, 1231, 1245, 1248, 1275, 1294, 1340, 1367, 1386, 1407, 1429, 1482, 1491, 1491, 1498, 1502, 1535, 1554, 1636, 1656, 1742, 1789, 3055, 3058, 3092, 3092, 3144, 3147, 3153, 3174, 3184, 3193, 3201, 3210, 3636
Zero-point energy: 142.5 kcal/mol
Entropy at 298.15 K (vibrations below 60 cm^-1 counted as 60): 519.6 J/(mol K)
Rotational constants (GHz): 1.418, 0.232, 0.226

28
C11H13NO3
C 2.2156 -0.9129 4.6471
C 0.8635 -0.6325 4.0414
O -0.1760 -0.7843 4.6607
N 0.8708 -0.1990 2.7575
C -0.3543 0.1471 2.0933
C -0.0295 0.8005 0.7759
O 1.0891 0.9623 0.3538
O -1.1437 1.1769 0.1470
C -0.9560 1.7825 -1.1556
C -0.8330 0.7437 -2.2290
C -1.9747 0.0992 -2.7050
C -1.8744 -0.8710 -3.6938
C -0.6285 -1.2003 -4.2191
C 0.5132 -0.5605 -3.7500
C 0.4119 0.4061 -2.7550
H 3.0354 -0.7538 3.9503
H 2.3469 -0.2670 5.5122
H 2.2317 -1.9428 4.9956
H 1.7266 -0.0248 2.2595
H -0.9523 0.8285 2.6992
H -0.9776 -0.7291 1.9055
H -0.0780 2.4223 -1.1210
H -1.8496 2.3847 -1.2927
H -2.9433 0.3598 -2.2978
H -2.7643 -1.3643 -4.0580
H -0.5494 -1.9516 -4.9919
H 1.4819 -0.8147 -4.1561
H 1.2981 0.8948 -2.3742